Calculated bond dissociation enthalpies of COc1ccc(OC)o1 (gas phase, 298.15 K, ±0.5 kcal/mol)

{"bond": "C-H", "radicals_formed": "COc1[c]cc(OC)o1 + hydrogen atom ([H])", "bond_dissociation_enthalpy_kcal_per_mol": 120.6}
{"bond": "C-O", "radicals_formed": "methoxy radical (C[O]) + COc1cc[c]o1", "bond_dissociation_enthalpy_kcal_per_mol": 108.5}
{"bond": "C-H", "radicals_formed": "[CH2]Oc1ccc(OC)o1 + hydrogen atom ([H])", "bond_dissociation_enthalpy_kcal_per_mol": 98.7}
{"bond": "C-O", "radicals_formed": "methyl radical ([CH3]) + COc1ccc([O])o1", "bond_dissociation_enthalpy_kcal_per_mol": 38.9}